Vibrations, computed (gas phase, harmonic):

**F[C@@H]1CO[C@H](C2CC2)C1, C7H11FO**

Frequencies (harmonic, cm-1): 36, 76, 166, 184, 290, 370, 408, 439, 468, 627, 762, 780, 836, 846, 859, 911, 933, 947, 985, 1018, 1043, 1052, 1067, 1076, 1122, 1131, 1137, 1190, 1202, 1224, 1251, 1268, 1289, 1321, 1336, 1351, 1383, 1402, 1462, 1475, 1482, 1499, 1523, 2957, 2988, 3079, 3102, 3136, 3137, 3145, 3151, 3168, 3233, 3246
Zero-point energy: 108.0 kcal/mol
Entropy at 298.15 K (vibrations below 60 cm^-1 counted as 60): 379.0 J/(mol K)
Rotational constants (GHz): 3.918, 0.949, 0.861

**F[C@@H]1CO[C@@H](Cc2ccccc2)C1, C11H13FO**

Frequencies (harmonic, cm-1): 26, 41, 60, 117, 124, 222, 252, 350, 385, 413, 422, 472, 493, 620, 629, 660, 713, 769, 786, 804, 856, 862, 867, 891, 924, 946, 988, 989, 1001, 1006, 1019, 1047, 1056, 1073, 1105, 1120, 1150, 1172, 1200, 1206, 1223, 1239, 1264, 1283, 1332, 1334, 1350, 1362, 1369, 1379, 1406, 1419, 1476, 1480, 1488, 1512, 1534, 1632, 1654, 3009, 3043, 3048, 3064, 3094, 3097, 3112, 3136, 3167, 3180, 3191, 3201, 3207
Zero-point energy: 137.4 kcal/mol
Entropy at 298.15 K (vibrations below 60 cm^-1 counted as 60): 442.1 J/(mol K)
Rotational constants (GHz): 1.766, 0.450, 0.435

**F[C@@H]1CO[C@@H](Cl)C1, C4H6ClFO**

Frequencies (harmonic, cm-1): 42, 168, 274, 397, 416, 447, 634, 757, 778, 856, 916, 967, 977, 996, 1080, 1118, 1143, 1217, 1261, 1275, 1299, 1331, 1348, 1386, 1411, 1477, 1500, 3055, 3090, 3116, 3160, 3163, 3171
Zero-point energy: 63.2 kcal/mol
Entropy at 298.15 K (vibrations below 60 cm^-1 counted as 60): 340.6 J/(mol K)
Rotational constants (GHz): 5.050, 1.388, 1.276

**F[C@@H]1CO[C@H](Cl)C1, C4H6ClFO**

Frequencies (harmonic, cm-1): 67, 129, 308, 396, 412, 420, 633, 706, 814, 851, 916, 960, 996, 1020, 1081, 1111, 1149, 1211, 1258, 1271, 1317, 1334, 1353, 1376, 1420, 1470, 1510, 3071, 3076, 3110, 3146, 3162, 3164
Zero-point energy: 63.2 kcal/mol
Entropy at 298.15 K (vibrations below 60 cm^-1 counted as 60): 341.2 J/(mol K)
Rotational constants (GHz): 3.178, 1.904, 1.586

**N#C[C@@H]1C[C@@H](C(=O)O)CO1, C6H7NO3**

Frequencies (harmonic, cm-1): 13, 46, 110, 160, 235, 295, 320, 406, 510, 574, 582, 612, 680, 750, 791, 818, 841, 942, 966, 987, 1019, 1075, 1113, 1128, 1170, 1225, 1245, 1257, 1302, 1309, 1333, 1366, 1393, 1421, 1502, 1528, 1820, 2285, 3040, 3097, 3102, 3125, 3153, 3157, 3772
Zero-point energy: 82.3 kcal/mol
Entropy at 298.15 K (vibrations below 60 cm^-1 counted as 60): 395.8 J/(mol K)
Rotational constants (GHz): 3.399, 0.795, 0.754

**N#C[C@@H]1C[C@H](C(=O)O)CO1, C6H7NO3**

Frequencies (harmonic, cm-1): 22, 41, 139, 176, 209, 294, 304, 415, 487, 551, 578, 616, 664, 738, 770, 807, 859, 964, 976, 1000, 1027, 1085, 1100, 1127, 1177, 1214, 1250, 1269, 1304, 1321, 1334, 1368, 1390, 1418, 1501, 1524, 1825, 2286, 3029, 3090, 3099, 3123, 3156, 3158, 3768
Zero-point energy: 82.3 kcal/mol
Entropy at 298.15 K (vibrations below 60 cm^-1 counted as 60): 394.9 J/(mol K)
Rotational constants (GHz): 2.152, 1.039, 0.890